Distorted molecules: computed positions (Å) and forces (kJ/mol/Å, ±0.9); atoms in the order of the SMILES, hydrogens last

## C#CCC(=O)COC(F)(F)F

Energy above the relaxed shape: 358.3 kJ/mol

atom x y z Fx Fy Fz
C1 -0.061 2.676 0.593 -436.2 422.0 105.9
C2 0.667 1.750 0.723 331.9 -312.5 -93.9
C3 1.642 0.527 0.635 -236.8 359.6 667.8
C4 0.716 -0.583 1.156 901.0 -216.5 475.1
O5 1.278 -1.275 2.121 -325.6 243.2 -307.4
C6 -0.342 -1.057 0.407 -268.7 -362.7 -148.5
O7 -0.083 -0.771 -0.951 43.3 84.1 43.5
C8 -1.171 -0.752 -1.677 559.1 -703.4 -639.7
F9 -1.686 -2.007 -1.957 17.8 -119.3 166.8
F10 -2.079 -0.089 -1.418 -876.3 700.8 500.0
F11 -0.863 -0.427 -2.915 227.3 123.6 -191.3
H12 -0.902 3.497 0.813 253.8 -226.4 -89.3
H13 2.068 0.464 -0.270 118.7 -54.6 -313.2
H14 2.461 0.771 1.524 -193.6 -102.5 -240.5
H15 -0.304 -2.247 0.400 -84.6 244.7 90.2
H16 -1.228 -0.512 0.771 -31.2 -80.3 -25.6

## COCCO[SiH2]Cl

Energy above the relaxed shape: 83.9 kJ/mol

atom x y z Fx Fy Fz
C1 -0.907 -0.490 -1.910 -336.9 -346.2 247.4
O2 -0.696 -0.624 -0.456 177.3 70.6 -139.1
C3 0.717 -0.951 -0.179 -171.1 213.8 -153.0
C4 0.882 -0.677 1.240 137.7 -141.9 82.6
O5 0.857 0.645 1.608 40.8 54.9 -11.0
Si6 -0.294 1.678 1.251 -131.3 305.7 81.5
Cl7 -0.269 2.718 -0.597 15.7 -76.0 73.2
H8 -0.283 0.147 -2.401 169.7 198.7 -87.3
H9 -0.755 -1.551 -2.314 -47.3 141.4 14.1
H10 -2.010 -0.168 -1.939 172.5 -51.7 -47.7
H11 0.847 -1.957 -0.416 40.9 -181.7 -23.0
H12 1.421 -0.347 -0.810 -67.9 -22.8 44.3
H13 0.203 -1.270 1.816 -82.9 -17.9 31.5
H14 1.847 -1.057 1.517 69.2 -16.2 21.8
H15 -0.060 2.862 2.288 -15.1 -125.0 -115.4
H16 -1.666 1.164 1.460 28.8 -5.5 -20.2